**Reaction energies (computed, gas phase, 298.15 K, machine-learned potential, ±0.7 kcal/mol)**

reaction	type	heat of reaction (kcal/mol)	Gibbs energy of reaction (kcal/mol)	log10 K
CC1(C(CC=O)CCC(=O)O)CC=CCC1 → C=C(C)C(CC=O)CCC(=O)O + C=CC=C (1,3-butadiene)	reverse of the Diels-Alder reaction with 1,3-butadiene	34.4	18.4	-13.5
C=C(C)C(CCO)CCC(=O)O → C=C(C)C(CC=O)CCC(=O)O + [H][H] (hydrogen)	reverse of the hydrogenation of the C=O bond	15.3	6.6	-4.8
CC(C)(Br)C(CC=O)CCC(=O)O → C=C(C)C(CC=O)CCC(=O)O + Br (hydrogen bromide)	reverse of the addition of hydrogen bromide to the C=C bond	17.5	5.4	-3.9
CC(C)(O)C(CC=O)CCC(=O)O → C=C(C)C(CC=O)CCC(=O)O + O (water)	reverse of the addition of water to the C=C bond	12.3	-0.6	0.5
C=C(C)C(CC=NO)CCC(=O)O + O (water) → C=C(C)C(CC=O)CCC(=O)O + NO (hydroxylamine)	reverse of the oxime formation	11.0	9.1	-6.7
C=C(C)C(CCC(=O)O)CC(O)OC → C=C(C)C(CC=O)CCC(=O)O + CO (methanol)	reverse of the addition of methanol to the carbonyl group	10.0	-3.9	2.8
CC(CBr)C(CC=O)CCC(=O)O → C=C(C)C(CC=O)CCC(=O)O + Br (hydrogen bromide)	reverse of the addition of hydrogen bromide to the C=C bond	12.1	0.5	-0.4
C=C(C)C(CC)CC=O + O=C=O (carbon dioxide) → C=C(C)C(CC=O)CCC(=O)O	reverse of the loss of carbon dioxide	5.2	16.5	-12.1